Reaction thermochemistry (computed, isolated molecules, 298.15 K, machine-learned potential, ±3 kJ/mol)

reaction: type, heat of reaction (kJ/mol), Gibbs energy of reaction (kJ/mol)
- C#C + CC1CCNC1 -> C#CC1CCNC1 + C: reverse of the exchange of groups with methane, -31, -31
- C#CC1CCNC1Cl + Cl -> C#CC1CCNC1 + ClCl: reverse of the chlorination of a saturated carbon, 148, 146
- C#CN1CCC(N)C1 + Br -> C#CN1CCC(Br)C1 + N: reverse of the exchange of bromine for amino, -17, -18
- C#CN1CCC(Br)C1Cl + Cl -> C#CN1CCC(Br)C1 + ClCl: reverse of the chlorination of a saturated carbon, 141, 140
- C#CN1CCCC1 + O=C=O -> C#CN1CCC(C(=O)O)C1: reverse of the loss of carbon dioxide, 26, 71
- C#CN1CCC(C(=O)OC)C1 + O -> C#CN1CCC(C(=O)O)C1 + CO: reverse of the esterification with methanol, 22, 16
- C#CN1CC(Cl)C(C(=O)OC)C1 + Cl -> C#CN1CCC(C(=O)OC)C1 + ClCl: reverse of the chlorination of a saturated carbon, 123, 120
- C#CN1CCC(C(=O)OCCl)C1 + Cl -> C#CN1CCC(C(=O)OC)C1 + ClCl: reverse of the chlorination of a saturated carbon, 118, 115
- C#CN1CC(Cl)C(C(C)=O)C1 + Cl -> C#CN1CCC(C(C)=O)C1 + ClCl: reverse of the chlorination of a saturated carbon, 124, 121
- C#CN1CCC(C(C)(O)C#N)C1 -> C#CN1CCC(C(C)=O)C1 + C#N: reverse of the addition of hydrogen cyanide to the carbonyl group, 46, -3
- C=CN1CCC(C(C)C)C1 -> C#CN1CCC(C(C)C)C1 + [H][H]: reverse of the hydrogenation of the C#C bond to C=C, 198, 160
- C#CN1CCC(C(C)(C)Cl)C1 + Cl -> C#CN1CCC(C(C)C)C1 + ClCl: reverse of the chlorination of a saturated carbon, 137, 132
- C#CN1CCC(CCC)C1 -> C#CN1CCC(C2CC2)C1 + [H][H]: reverse of the opening of the three-membered ring with hydrogen, 150, 118
- C#CN1CCC(C(C)C)C1 -> C#CN1CCC(C2CC2)C1 + [H][H]: reverse of the opening of the three-membered ring with hydrogen, 158, 122
- C#CN1CCC(C)C1 + C=O -> C#CN1CCC(C=O)C1 + C: reverse of the exchange of groups with methane, -41, -37
- C#CN1CCC(C(O)O)C1 -> C#CN1CCC(C=O)C1 + O: reverse of the hydration of the carbonyl group, 34, -19